# Computed deprotonation enthalpies (gas phase, 298.15 K, ±2 kJ/mol)

## COC(=O)CC(O)=C[N+](=O)[O-]

{"ion_formed": "COC(=O)[CH-]C(O)=C[N+](=O)[O-]", "atom": "C", "deprotonation_enthalpy_kj_per_mol": 1356.5}
{"ion_formed": "COC(=O)CC([O-])=C[N+](=O)[O-]", "atom": "O", "deprotonation_enthalpy_kj_per_mol": 1363.9}

## COC=C(O)Cc1ccc([N+](=O)[O-])cc1

{"ion_formed": "COC=C([O-])Cc1ccc([N+](=O)[O-])cc1", "atom": "O", "deprotonation_enthalpy_kj_per_mol": 1439.0}